Computed geometry (isolated molecules, Å, at the energy minimum):

CC[C@@H]1C[C@H]([N+](=O)[O-])CO1, C6H11NO3:

Rotational constants (GHz): 2.513, 0.913, 0.796

21
CC[C@@H]1C[C@H]([N+](=O)[O-])CO1
C 0.369 2.100 1.807
C -0.381 0.800 1.555
C 0.422 -0.162 0.710
C 0.612 0.272 -0.763
C 0.107 -0.913 -1.569
N -1.316 -0.730 -2.043
O -1.968 0.214 -1.634
O -1.726 -1.589 -2.809
C 0.109 -2.041 -0.543
O -0.273 -1.411 0.656
H -0.225 2.777 2.418
H 0.600 2.616 0.875
H 1.308 1.916 2.329
H -1.328 0.990 1.047
H -0.612 0.309 2.501
H 1.403 -0.332 1.170
H 1.659 0.450 -0.996
H 0.046 1.169 -0.996
H 0.665 -1.144 -2.469
H 1.122 -2.452 -0.476
H -0.594 -2.838 -0.770

CC[C@@H]1C[C@@H](c2ccccc2)CO1, C12H16O:

Rotational constants (GHz): 1.722, 0.451, 0.423

29
CC[C@@H]1C[C@@H](c2ccccc2)CO1
C -2.950 1.953 1.619
C -1.710 1.242 2.140
C -0.833 0.713 1.025
C 0.438 0.017 1.492
C 1.406 0.268 0.326
C 1.213 -0.732 -0.788
C 0.289 -0.535 -1.816
C 0.114 -1.499 -2.805
C 0.856 -2.674 -2.781
C 1.778 -2.881 -1.760
C 1.952 -1.916 -0.775
C 1.013 1.696 -0.034
O -0.391 1.800 0.196
H -2.668 2.790 0.985
H -3.566 1.275 1.027
H -3.560 2.331 2.438
H -1.996 0.399 2.775
H -1.113 1.921 2.752
H -1.420 0.033 0.395
H 0.813 0.503 2.396
H 0.286 -1.040 1.699
H 2.442 0.225 0.662
H -0.299 0.373 -1.842
H -0.605 -1.329 -3.593
H 0.719 -3.420 -3.550
H 2.363 -3.789 -1.733
H 2.674 -2.081 0.015
H 1.542 2.407 0.608
H 1.214 1.949 -1.074

CC[C@@H]1CO[C@@H](Br)C1, C6H11BrO:

Rotational constants (GHz): 2.741, 0.730, 0.648

19
CC[C@@H]1CO[C@@H](Br)C1
C 0.632 0.844 -2.187
C 1.130 0.627 -0.766
C -0.001 0.381 0.222
C 0.488 0.171 1.664
O -0.176 -1.002 2.171
C -1.227 -1.300 1.347
Br -2.864 -0.253 1.863
C -0.804 -0.896 -0.047
H 1.456 1.057 -2.866
H 0.111 -0.038 -2.562
H -0.064 1.683 -2.228
H 1.818 -0.222 -0.733
H 1.699 1.502 -0.442
H -0.685 1.230 0.200
H 0.247 1.015 2.309
H 1.558 -0.028 1.716
H -1.534 -2.326 1.500
H -1.637 -0.763 -0.729
H -0.146 -1.681 -0.432